Proton affinities of OCc1cscn1, calculated (isolated molecules, 298.15 K, machine-learned potential, ±0.4 kcal/mol):

ion formed: atom; proton affinity (kcal/mol)
OCc1csc[nH+]1: N; 220.5